**Calculated enthalpies of isomers (gas phase, 298.15 K)**

C11H10N6O2S (±0.04 eV):

| isomer | relative enthalpy (eV) |
| --- | --- |
| O=S(=O)(Cc1ccc2cnncc2c1)Nc1ncn[nH]1 | 0.000 |
| N#Cc1cnnc(N[C@H]2Cc3ncoc3CS2)c1NO | 2.146 |

C14H26ClF2N3O2S (±0.014 eV):

| isomer | relative enthalpy (eV) |
| --- | --- |
| CC(=O)N[C@H]1C[C@](CC(F)F)(NN)CS[C@@](CO)([C@H](C)CCl)C1 | 0.000 |
| CC(=O)N[C@H]1C[C@](CC(F)F)(NN)CS[C@@](CO)([C@@H](C)CCl)C1 | 0.007 |
| CC(=O)N[C@H]1C[C@@](CC(F)F)(NN)CS[C@](CO)([C@@H](C)CCl)C1 | 0.088 |
| CC(=O)N[C@H]1C[C@](CC(F)F)(NN)CS[C@](CO)([C@H](C)CCl)C1 | 0.153 |

C10H14N2O3 (±0.03 eV):

| isomer | relative enthalpy (eV) |
| --- | --- |
| CC(=O)O[C@](N)(O)Cc1ccc(N)cc1 | 0.000 |
| CC(C)c1ccnc(O[C@H](C)C(=O)O)n1 | 0.332 |
| COc1cc(C(C)C)nc(OC(C)=O)n1 | 0.555 |
| CC[C@](N)(O)Cc1ccc([N+](=O)[O-])cc1 | 3.310 |

C12H8ClN5 (±0.012 eV):

| isomer | relative enthalpy (eV) |
| --- | --- |
| Clc1nnnn1/C=C/c1ccc2cccnc2c1 | 0.000 |
| Clc1nnnn1/C=C\c1ccc2cccnc2c1 | 0.101 |

C4H6N2O (±0.007 eV):

| isomer | relative enthalpy (eV) |
| --- | --- |
| N#CCC/N=C/O | 0.000 |
| N#CCC/N=C\O | 0.153 |

C12H25NO (±0.01 eV):

| isomer | relative enthalpy (eV) |
| --- | --- |
| CC[C@H]1CC[C@@H](N(C)C)C[C@@H]1CCO | 0.000 |
| CC[C@H]1CC[C@H](N(C)C)C[C@@H]1CCO | 0.016 |
| CC[C@H]1CC[C@@H](N(C)C)C[C@H]1CCO | 0.043 |
| CC[C@H]1CC[C@H](N(C)C)C[C@H]1CCO | 0.057 |